Bond dissociation enthalpy by substituent (computed, isolated molecules, 298.15 K, machine-learned potential, ±2 kJ/mol)

substituent	molecule	product	bond dissociation enthalpy (kJ/mol)
dimethylphosphino	COCC(CP(C)C)(OC)OC	[CH2]OC(COC)(CP(C)C)OC + [H]	402
H	COCC(C)(OC)OC	[CH2]OC(C)(COC)OC + [H]	403
methylsulfonyl	COCC(CS(C)(=O)=O)(OC)OC	[CH2]OC(COC)(CS(C)(=O)=O)OC + [H]	405
carbamoyl	COCC(CC(N)=O)(OC)OC	[CH2]OC(COC)(CC(N)=O)OC + [H]	407
methoxycarbonyl	COCC(CC(=O)OC)(OC)OC	[CH2]OC(COC)(CC(=O)OC)OC + [H]	408